Geometry (calculated, gas phase, Å, at the energy minimum)

**CC(=O)O[C@H]1C[C@H](C=O)CO1, C7H10O4**

21
C7H10O4
O 0.484 2.627 2.717
C 0.869 2.701 1.578
H 1.452 -0.599 1.154
H 1.024 3.687 1.103
H -0.296 -2.566 -2.633
H -1.696 -3.564 -2.167
H 0.129 2.632 -0.914
C 1.175 1.519 0.685
C 0.714 0.187 1.281
C -1.296 -1.940 -0.863
C -0.836 -3.014 -1.802
O -2.435 -1.714 -0.560
H -1.425 -0.408 1.077
H 2.245 1.550 0.471
H -0.152 -3.683 -1.284
O -0.871 0.977 -0.272
C -0.552 -0.149 0.489
C 0.357 1.615 -0.603
O -0.233 -1.251 -0.373
H 0.852 1.090 -1.423
H 0.492 0.304 2.339

Rotational constants (GHz): 3.084, 0.559, 0.552

**CC(=O)O[C@H]1C[C@@H](C=O)CO1, C7H10O4**

21
C7H10O4
H 0.159 1.151 -2.038
H -0.431 -0.099 2.829
O -0.933 -1.446 1.432
H 1.825 -3.115 -1.585
H -2.034 1.326 -0.945
H -0.432 2.969 1.323
O 0.478 2.061 -0.259
C -0.064 1.980 1.063
H -1.634 -0.386 -0.689
C -0.817 -0.309 1.814
H 0.726 1.703 1.765
H 2.708 -1.951 -0.555
H -2.099 1.312 1.456
O 0.960 -0.124 -0.616
O 0.182 -1.295 -2.369
C -1.332 0.636 -0.481
H 1.244 -2.724 0.049
C 0.879 -1.228 -1.388
C 0.066 0.951 -0.976
C 1.731 -2.330 -0.843
C -1.182 0.920 1.011

Rotational constants (GHz): 1.646, 0.988, 0.781

**C=C[C@H](OC/C=C/OC)c1ccc(C)cc1, C14H18O2**

34
C14H18O2
H 0.073 -1.917 -2.970
H -1.099 1.747 5.059
C -0.128 0.968 0.400
H -2.152 -1.370 -1.854
C 0.035 2.390 -1.626
H 1.811 0.116 0.718
O -1.112 0.326 -1.727
H -1.639 2.331 -2.893
C 2.073 -3.463 -2.718
C -0.074 -1.873 -1.900
H -2.092 1.820 0.411
H 0.844 2.987 -1.221
C 0.736 -2.511 -1.049
C -1.390 1.433 2.405
H -2.291 1.808 2.874
H 1.222 -3.915 -3.230
H 2.932 -4.122 -2.778
H 0.488 0.985 5.186
C -0.828 2.919 -2.489
C 0.911 0.492 1.190
C -0.485 0.922 4.702
C -0.349 0.956 3.206
C -1.218 -1.055 -1.393
H 0.915 0.473 -1.381
H -0.732 3.948 -2.804
H -0.957 -0.006 5.027
C -0.020 0.981 -1.112
H 0.590 -2.446 0.022
O 1.796 -3.296 -1.339
H 1.624 0.120 3.180
H -1.314 -1.178 -0.310
C -1.282 1.443 1.021
C 0.804 0.491 2.579
H 2.307 -2.506 -3.186

Rotational constants (GHz): 0.638, 0.334, 0.248

**CSc1nccc(S(N)(=O)=O)n1, C5H7N3O2S2**

19
C5H7N3O2S2
C 0.258 -0.921 -0.124
O 2.490 -2.213 -0.269
S 1.990 -1.002 0.294
H -2.315 -2.626 -1.401
N -2.381 -0.719 -0.654
H 3.321 -0.072 -1.217
C -1.293 2.731 1.006
H 2.888 1.019 0.013
O 2.097 -0.704 1.682
N -0.354 0.217 0.190
S -2.570 1.698 0.276
H -0.871 2.253 1.884
H -0.508 2.934 0.284
C -1.730 -1.834 -0.950
N 2.620 0.234 -0.560
C -0.367 -2.004 -0.703
H -1.790 3.656 1.285
C -1.653 0.261 -0.093
H 0.168 -2.908 -0.943

Rotational constants (GHz): 1.323, 0.496, 0.390

**C=C[C@H](N)Cc1ccccc1, C10H13N**

24
C10H13N
C 1.327 0.588 -1.237
H 2.052 -0.190 -1.035
C -0.657 -2.299 1.724
H -0.878 0.102 2.769
C -0.459 -0.952 -0.359
H 2.795 1.970 -1.965
H 1.142 3.751 -2.443
C 0.173 -3.158 2.312
C -0.236 -0.978 1.159
H -1.520 -1.121 -0.550
H 0.839 -0.850 1.344
C 0.818 2.805 -2.032
H 0.100 -1.779 -0.800
H -0.174 -4.106 2.696
C -0.024 0.349 -0.974
H -1.995 1.185 -1.053
C -0.529 2.579 -1.776
H 1.226 -2.931 2.421
H -0.786 0.977 1.396
H -1.713 -2.530 1.632
N -1.047 0.073 1.772
C -0.945 1.359 -1.251
C 1.746 1.805 -1.762
H -1.258 3.349 -1.988

Rotational constants (GHz): 2.850, 0.567, 0.521